# Computed geometry and vibrations (isolated molecules, Å, at the energy minimum)

## CC(C)C[C@](N)(C#N)OC(F)(F)F, C7H11F3N2O

24
C7H11F3N2O
C -1.163 1.013 -2.500
C -0.117 0.862 -1.400
C 1.177 0.298 -1.972
C -0.720 0.004 -0.289
C 0.134 -0.210 0.962
N 0.711 1.003 1.414
C 1.210 -1.199 0.730
N 2.040 -1.979 0.539
O -0.846 -0.789 1.897
C -0.439 -1.463 2.987
F -1.418 -1.436 3.876
F 0.654 -0.928 3.554
F -0.156 -2.735 2.726
H -2.093 1.430 -2.115
H -0.798 1.669 -3.289
H -1.389 0.044 -2.949
H 0.096 1.851 -0.988
H 1.985 0.306 -1.244
H 1.493 0.894 -2.828
H 1.038 -0.729 -2.313
H -0.994 -0.979 -0.674
H -1.640 0.470 0.069
H 1.233 0.889 2.269
H 0.003 1.713 1.537

Harmonic vibrations (cm^-1): 47, 56, 76, 103, 124, 168, 184, 226, 240, 244, 284, 322, 347, 356, 396, 411, 434, 453, 486, 548, 596, 634, 662, 730, 751, 805, 825, 879, 895, 933, 982, 983, 1001, 1040, 1120, 1161, 1201, 1209, 1237, 1252, 1292, 1316, 1327, 1377, 1387, 1408, 1412, 1429, 1483, 1495, 1502, 1513, 1522, 1671, 2300, 3030, 3036, 3044, 3048, 3097, 3104, 3110, 3118, 3133, 3535, 3633
Zero-point energy: 5.066 eV
Entropy at 298.15 K (vibrations below 60 cm^-1 counted as 60): 485.3 J/(mol K)
Rotational constants (GHz): 1.505, 0.464, 0.424

## CC(C)C[C@](N)([SiH3])C#N, C6H14N2Si

23
C6H14N2Si
C 1.538 -1.143 1.807
C 0.656 -0.146 1.063
C -0.495 0.306 1.955
C 0.200 -0.784 -0.249
C -0.604 0.083 -1.234
N -0.597 -0.607 -2.537
Si 0.252 1.753 -1.563
C -1.980 0.301 -0.763
N -3.082 0.486 -0.457
H 0.964 -2.034 2.070
H 2.387 -1.457 1.199
H 1.921 -0.709 2.729
H 1.272 0.728 0.825
H -1.078 1.110 1.512
H -1.174 -0.525 2.154
H -0.110 0.662 2.910
H 1.082 -1.109 -0.806
H -0.386 -1.682 -0.024
H -1.230 -0.153 -3.183
H -0.927 -1.559 -2.422
H 0.069 2.676 -0.428
H 1.682 1.479 -1.782
H -0.362 2.325 -2.775

Harmonic vibrations (cm^-1): 57, 99, 122, 149, 185, 210, 231, 243, 254, 276, 294, 332, 358, 426, 444, 484, 583, 603, 665, 696, 833, 850, 892, 930, 932, 947, 956, 965, 981, 1013, 1048, 1112, 1164, 1179, 1208, 1281, 1301, 1337, 1372, 1400, 1410, 1430, 1485, 1494, 1502, 1512, 1519, 1658, 2258, 2262, 2270, 2278, 3000, 3012, 3030, 3036, 3073, 3103, 3108, 3116, 3128, 3476, 3569
Zero-point energy: 5.216 eV
Entropy at 298.15 K (vibrations below 60 cm^-1 counted as 60): 439.7 J/(mol K)
Rotational constants (GHz): 1.659, 0.988, 0.863

## CC(N)(C#N)C#N, C4H5N3

12
C4H5N3
C -1.287 0.171 0.308
C 0.201 0.070 -0.036
N 0.793 -1.032 0.707
C 0.884 1.316 0.367
N 1.406 2.293 0.694
C 0.348 -0.084 -1.507
N 0.446 -0.278 -2.643
H -1.744 1.007 -0.215
H -1.385 0.306 1.381
H -1.783 -0.749 0.007
H 1.779 -1.120 0.496
H 0.342 -1.898 0.440

Harmonic vibrations (cm^-1): 129, 175, 183, 237, 265, 293, 387, 478, 512, 576, 606, 691, 862, 930, 991, 1062, 1189, 1219, 1347, 1418, 1497, 1500, 1665, 2283, 2303, 3061, 3150, 3167, 3505, 3596
Zero-point energy: 2.435 eV
Entropy at 298.15 K (vibrations below 60 cm^-1 counted as 60): 350.6 J/(mol K)
Rotational constants (GHz): 3.448, 2.305, 1.927

## C[C@](N)(C#N)C[C@H]1CO1, C6H10N2O

19
C6H10N2O
C -0.781 0.991 -1.274
C 0.029 1.049 0.017
N -0.512 2.108 0.861
C 1.454 1.300 -0.322
N 2.568 1.509 -0.558
C -0.057 -0.266 0.802
C 0.488 -1.453 0.066
C -0.038 -2.794 0.309
O -0.399 -2.074 -0.872
H -0.422 0.202 -1.928
H -0.713 1.943 -1.800
H -1.821 0.796 -1.022
H -0.495 2.992 0.368
H 0.051 2.222 1.695
H 0.492 -0.148 1.740
H -1.107 -0.433 1.042
H 1.509 -1.370 -0.292
H -0.840 -2.921 1.025
H 0.596 -3.655 0.143

Harmonic vibrations (cm^-1): 62, 102, 139, 180, 206, 254, 293, 321, 356, 394, 408, 479, 579, 620, 711, 796, 870, 885, 910, 944, 974, 1018, 1056, 1100, 1124, 1166, 1172, 1199, 1211, 1283, 1294, 1340, 1366, 1422, 1462, 1472, 1496, 1503, 1536, 1664, 2271, 3039, 3053, 3105, 3114, 3135, 3136, 3157, 3210, 3498, 3585
Zero-point energy: 4.319 eV
Entropy at 298.15 K (vibrations below 60 cm^-1 counted as 60): 399.6 J/(mol K)
Rotational constants (GHz): 2.591, 1.119, 0.996

## C[C@](N)(C#N)CCO, C5H10N2O

18
C5H10N2O
C 0.047 -0.901 -1.390
C -0.170 0.370 -0.575
N -1.538 0.354 -0.045
C 0.036 1.536 -1.471
N 0.173 2.455 -2.161
C 0.823 0.500 0.592
C 0.795 -0.657 1.580
O -0.412 -0.743 2.309
H 1.073 -0.954 -1.748
H -0.618 -0.915 -2.252
H -0.166 -1.771 -0.774
H -1.753 1.241 0.395
H -2.203 0.229 -0.799
H 0.613 1.429 1.125
H 1.828 0.587 0.173
H 1.588 -0.505 2.309
H 1.009 -1.600 1.066
H -1.126 -0.654 1.665

Harmonic vibrations (cm^-1): 57, 144, 164, 206, 255, 301, 312, 352, 380, 396, 517, 564, 579, 651, 712, 863, 886, 934, 963, 1006, 1050, 1095, 1115, 1168, 1193, 1258, 1296, 1358, 1387, 1401, 1420, 1470, 1479, 1499, 1503, 1533, 1661, 2274, 3012, 3042, 3052, 3093, 3095, 3132, 3150, 3490, 3576, 3717
Zero-point energy: 4.201 eV
Entropy at 298.15 K (vibrations below 60 cm^-1 counted as 60): 382.3 J/(mol K)
Rotational constants (GHz): 3.649, 1.266, 1.243

## C[C@](N)(C#N)COc1ccccc1, C10H12N2O

25
C10H12N2O
C 2.235 -1.471 2.276
C 1.260 -0.350 1.934
N 1.967 0.921 1.930
C 0.144 -0.372 2.915
N -0.694 -0.385 3.712
C 0.691 -0.580 0.542
O -0.182 0.493 0.265
C -0.830 0.482 -0.937
C -1.716 1.538 -1.152
C -2.420 1.612 -2.342
C -2.250 0.639 -3.327
C -1.368 -0.406 -3.103
C -0.651 -0.495 -1.909
H 3.044 -1.468 1.549
H 1.735 -2.438 2.268
H 2.655 -1.312 3.267
H 2.314 1.135 2.856
H 1.333 1.663 1.659
H 1.523 -0.596 -0.166
H 0.155 -1.532 0.508
H -1.840 2.279 -0.376
H -3.107 2.430 -2.502
H -2.802 0.698 -4.253
H -1.228 -1.168 -3.857
H 0.031 -1.318 -1.758

Harmonic vibrations (cm^-1): 34, 43, 92, 129, 175, 190, 235, 247, 255, 295, 326, 408, 415, 423, 477, 513, 562, 582, 622, 638, 701, 736, 764, 830, 844, 892, 901, 935, 977, 980, 998, 1015, 1027, 1046, 1089, 1098, 1112, 1172, 1195, 1203, 1252, 1281, 1304, 1332, 1344, 1360, 1416, 1427, 1492, 1498, 1504, 1506, 1536, 1639, 1651, 1660, 2277, 3021, 3052, 3080, 3136, 3145, 3186, 3192, 3206, 3213, 3219, 3506, 3593
Zero-point energy: 5.592 eV
Entropy at 298.15 K (vibrations below 60 cm^-1 counted as 60): 458.3 J/(mol K)
Rotational constants (GHz): 1.883, 0.396, 0.370